Tautomers, calculated (isolated molecules, 298.15 K, ±0.5 kcal/mol)

| tautomer A | tautomer B | ΔH (A to B) (kcal/mol) | ΔG (A to B) (kcal/mol) | B at equilibrium (%) |
| --- | --- | --- | --- | --- |
| [O-][N+](O)=COC=Cc1ccc(C(F)(F)F)cc1 | O=[N+]([O-])COC=Cc1ccc(C(F)(F)F)cc1 | -14.9 | -14.2 | >99 |
| [O-][N+](O)=COC=Cc1ccco1 | O=[N+]([O-])COC=Cc1ccco1 | -14.8 | -14.1 | >99 |
| O=CCOCC(F)(F)F | OC=COCC(F)(F)F | 5.3 | 5.0 | <1 |
| C#CC(C=C)OC=CC(=N)O | C#CC(C=C)OC=CC(N)=O | -11.6 | -12.2 | >99 |